# Reaction energies, calculated (isolated molecules, 298.15 K, machine-learned potential, ±0.9 kcal/mol)

reaction: heat of reaction (kcal/mol) | Gibbs energy of reaction (kcal/mol)
Nc1ccc(C(O)(O)CC2CCC2)cc1 + C (methane) → Cc1ccc(N)cc1 + OC(O)CC1CCC1: 7.6 | 3.7
Nc1ccc(C(O)(O)CC2CCC2)cc1 + ClCl (chlorine) → Nc1ccc(C(O)(O)CC2CCC2Cl)cc1 + Cl (hydrogen chloride): -33.6 | -32.7
Nc1ccc(C(O)(O)CC2CCC2)cc1 → Nc1ccc(C(O)=CC2CCC2)cc1 + O (water): 14.7 | 2.5
Nc1ccc(C(O)(O)CC2CCC2)cc1 + ClCl (chlorine) → Nc1ccc(C(O)(O)CC2CCC2)cc1Cl + Cl (hydrogen chloride): -30.8 | -29.8
Nc1ccc(C(O)(O)CC2CCC2)cc1 + [H][H] (hydrogen) → CCC(C)CC(O)(O)c1ccc(N)cc1: -32.9 | -25.5
Nc1ccc(C(O)(O)CC2CCC2)cc1 + ClCl (chlorine) → Nc1ccc(C(O)(O)CC2CCC2)c(Cl)c1 + Cl (hydrogen chloride): -26.8 | -25.8
Nc1ccc(C(O)(O)CC2CCC2)cc1 + [H][H] (hydrogen) → CCCCCC(O)(O)c1ccc(N)cc1: -32.4 | -25.5
Nc1ccc(C(O)(O)CC2CCC2)cc1 + ClCl (chlorine) → Nc1ccc(C(O)(O)CC2(Cl)CCC2)cc1 + Cl (hydrogen chloride): -32.4 | -31.0